# Conformers, computed (isolated molecules, atoms numbered as in the SMILES, hydrogens last, ±0.4 kJ/mol)

## CS[C@@H]1C=C(c2cccs2)C1

| conformer | shape | energy above the lowest (kJ/mol) |
| --- | --- | --- |
| 1 | C1-S2-C3-C4 44°; C4-C5-C6-C7 180° | 0.00 |
| 2 | C1-S2-C3-C4 175°; C4-C5-C6-C7 -178° | 2.08 |
| 3 | C1-S2-C3-C4 45°; C4-C5-C6-C7 -2° | 3.33 |
| 4 | C1-S2-C3-C4 176°; C4-C5-C6-C7 0° | 5.14 |
| 5 | C1-S2-C3-C4 -74°; C4-C5-C6-C7 -2° | 6.78 |

## CS[C@@H]1C=CC1

| conformer | shape | energy above the lowest (kJ/mol) |
| --- | --- | --- |
| 1 | C1-S2-C3-C4 45° | 0.00 |
| 2 | C1-S2-C3-C4 176° | 1.36 |
| 3 | C1-S2-C3-C4 -73° | 2.79 |

14
CS[C@@H]1C=CC1 conformer 1, 0.00 kJ/mol
C -1.1877 -0.6159 1.5496
S 0.2607 -1.5711 1.0687
C 0.9545 -0.5077 -0.2069
C 1.0452 0.9816 0.0400
C 0.3170 1.2973 -1.0404
C 0.0748 -0.1402 -1.4486
H -1.8212 -0.3988 0.6925
H -0.9044 0.3109 2.0411
H -1.7451 -1.2361 2.2469
H 1.9000 -0.9796 -0.4748
H 1.5462 1.5555 0.8060
H 0.0260 2.2363 -1.4880
H -0.9552 -0.4858 -1.3774
H 0.4893 -0.4465 -2.4088

14
CS[C@@H]1C=CC1 conformer 2, 1.36 kJ/mol
C -0.9023 -2.1888 -0.3465
S 0.7369 -1.4750 -0.1331
C 0.3242 0.2417 -0.4679
C 1.4793 1.1973 -0.2821
C 0.8702 1.8947 0.6860
C -0.3804 1.0430 0.6795
H -1.2603 -2.0358 -1.3628
H -1.6061 -1.7565 0.3622
H -0.8195 -3.2558 -0.1563
H -0.1822 0.3072 -1.4324
H 2.4378 1.2657 -0.7744
H 1.1544 2.7631 1.2619
H -0.5505 0.4506 1.5775
H -1.3014 1.5487 0.3885

14
CS[C@@H]1C=CC1 conformer 3, 2.79 kJ/mol
C -0.6726 -0.7632 2.2125
S 0.1089 -1.4302 0.7342
C 0.5226 0.1206 -0.0796
C -0.6076 0.9129 -0.6993
C -0.1510 0.7608 -1.9496
C 1.0363 -0.0837 -1.5406
H 0.0277 -0.1502 2.7767
H -1.5540 -0.1790 1.9564
H -0.9765 -1.6075 2.8262
H 1.1982 0.6942 0.5559
H -1.4607 1.4145 -0.2664
H -0.4986 1.1013 -2.9138
H 1.0040 -1.1212 -1.8735
H 2.0234 0.3308 -1.7391

## C[Si](C)(C)C1=C[C@@H](CCl)C1

| conformer | shape | energy above the lowest (kJ/mol) |
| --- | --- | --- |
| 1 | C1-Si2-C5-C6 122°; C6-C7-C8-Cl9 50° | 0.00 |
| 2 | C1-Si2-C5-C6 172°; C6-C7-C8-Cl9 170° | 1.49 |

## C[Si](C)(C)C1=C[C@@H](c2ccc(C(F)(F)F)cc2)C1

| conformer | shape | energy above the lowest (kJ/mol) |
| --- | --- | --- |
| 1 | C1-Si2-C5-C6 124°; C6-C7-C8-C9 -145°; C10-C11-C12-F13 75° | 0.00 |
| 2 | C1-Si2-C5-C6 -1°; C6-C7-C8-C9 28°; C10-C11-C12-F13 128° | 0.28 |